Reaction enthalpies from bond strengths, computed (gas phase, 298.15 K, bond dissociation enthalpies in kcal/mol, ±0.7 kcal/mol):

C#CC[Si](C)(CC=C)c1ccc(C(=O)O)c(C(C)=O)c1 + F -> C#CF + C=CC[Si](C)(C)c1ccc(C(=O)O)c(C(C)=O)c1; broken C-C in C#CC[Si](C)(CC=C)c1ccc(C(=O)O)c(C(C)=O)c1 125.3, F-H in F 136.3; formed C-F in C#CF 129.6, C-H in C=CC[Si](C)(C)c1ccc(C(=O)O)c(C(C)=O)c1 101.4; ΔH 261.6 - 231.0 = 30.6 kcal/mol